Bond strengths, calculated (gas phase, 298.15 K, ±1.9 kJ/mol):

**NCNC(=O)CN**

| bond | radicals formed | bond dissociation enthalpy (kJ/mol) |
| --- | --- | --- |
| N-H | NC[N]C(=O)CN + hydrogen atom, [H] | 457.8 |
| N-H | [NH]CNC(=O)CN + hydrogen atom, [H] | 427.9 |
| N-H | [NH]CC(=O)NCN + hydrogen atom, [H] | 417.2 |
| C-N | [NH]CN + NC[C]=O | 409.5 |
| C-N | [CH2]N + [NH]C(=O)CN | 392.8 |
| C-H | N[CH]NC(=O)CN + hydrogen atom, [H] | 391.2 |
| C-H | N[CH]C(=O)NCN + hydrogen atom, [H] | 364.2 |
| C-N | [CH2]C(=O)NCN + amino radical, [NH2] | 352.0 |
| C-C | NCN[C]=O + [CH2]N | 345.1 |
| C-N | amino radical, [NH2] + [CH2]NC(=O)CN | 344.8 |

**CC(C)CN(C)N=O**

| bond | radicals formed | bond dissociation enthalpy (kJ/mol) |
| --- | --- | --- |
| C-H | [CH2]C(C)CN(C)N=O + hydrogen atom, [H] | 427.5 |
| C-H | C[C](C)CN(C)N=O + hydrogen atom, [H] | 406.4 |
| C-H | CC(C)[CH]N(C)N=O + hydrogen atom, [H] | 376.8 |
| C-H | [CH2]N(CC(C)C)N=O + hydrogen atom, [H] | 375.2 |
| C-C | methyl radical, [CH3] + C[CH]CN(C)N=O | 372.2 |
| C-C | isopropyl radical, C[CH]C + [CH2]N(C)N=O | 327.7 |
| C-N | [CH2]C(C)C + C[N]N=O | 294.7 |
| C-N | CC(C)C[N]N=O + methyl radical, [CH3] | 287.2 |
| N-N | C[N]CC(C)C + [N]=O | 193.5 |

**C=CCNC=CS**

| bond | radicals formed | bond dissociation enthalpy (kJ/mol) |
| --- | --- | --- |
| C-H | [CH]=CCNC=CS + hydrogen atom, [H] | 466.8 |
| C-H | C=[C]CNC=CS + hydrogen atom, [H] | 452.3 |
| C-H | C=CCN[C]=CS + hydrogen atom, [H] | 451.8 |
| C-H | C=CCNC=[C]S + hydrogen atom, [H] | 444.2 |
| C-N | C=CC[NH] + [CH]=CS | 426.5 |
| C-C | vinyl radical, [CH]=C + [CH2]NC=CS | 384.1 |
| C-S | [CH]=CNCC=C + sulfanyl radical, [SH] | 374.1 |
| N-H | C=CC[N]C=CS + hydrogen atom, [H] | 346.2 |
| C-H | C=C[CH]NC=CS + hydrogen atom, [H] | 326.0 |
| S-H | C=CCNC=C[S] + hydrogen atom, [H] | 290.9 |
| C-N | allyl radical, [CH2]C=C + [NH]C=CS | 210.4 |

**COCC(N)=O**

| bond | radicals formed | bond dissociation enthalpy (kJ/mol) |
| --- | --- | --- |
| N-H | COCC([NH])=O + hydrogen atom, [H] | 482.9 |
| C-N | COC[C]=O + amino radical, [NH2] | 422.2 |
| C-H | [CH2]OCC(N)=O + hydrogen atom, [H] | 406.1 |
| C-H | CO[CH]C(N)=O + hydrogen atom, [H] | 372.8 |
| C-C | [CH2]OC + N[C]=O | 354.6 |
| C-O | methyl radical, [CH3] + NC(=O)C[O] | 349.7 |
| C-O | methoxy radical, C[O] + [CH2]C(N)=O | 347.4 |

**CC1CNCN1P(C)C**

| bond | radicals formed | bond dissociation enthalpy (kJ/mol) |
| --- | --- | --- |
| C-H | [CH2]C1CNCN1P(C)C + hydrogen atom, [H] | 427.4 |
| C-H | [CH2]P(C)N1CNCC1C + hydrogen atom, [H] | 406.2 |
| C-H | CC1[CH]NCN1P(C)C + hydrogen atom, [H] | 388.6 |
| N-H | CC1C[N]CN1P(C)C + hydrogen atom, [H] | 387.5 |
| C-H | C[C]1CNCN1P(C)C + hydrogen atom, [H] | 381.5 |
| C-H | CC1CN[CH]N1P(C)C + hydrogen atom, [H] | 372.2 |
| C-C | methyl radical, [CH3] + CP(C)N1[CH]CNC1 | 343.8 |
| N-P | CC1CNC[N]1 + C[P]C | 293.7 |
| C-P | C[P]N1CNCC1C + methyl radical, [CH3] | 290.4 |

**COP(=O)(O)OCC#N**

| bond | radicals formed | bond dissociation enthalpy (kJ/mol) |
| --- | --- | --- |
| O-P | CO[P](=O)OCC#N + hydroxyl radical, [OH] | 520.5 |
| O-H | COP([O])(=O)OCC#N + hydrogen atom, [H] | 483.3 |
| C-C | [CH2]OP(=O)(O)OC + [C]#N | 479.1 |
| O-P | methoxy radical, C[O] + N#CCO[P](=O)O | 474.1 |
| O-P | CO[P](=O)O + N#CC[O] | 470.1 |
| C-H | [CH2]OP(=O)(O)OCC#N + hydrogen atom, [H] | 421.9 |
| C-O | methyl radical, [CH3] + N#CCOP([O])(=O)O | 386.7 |
| C-H | COP(=O)(O)O[CH]C#N + hydrogen atom, [H] | 382.1 |
| C-O | COP([O])(=O)O + [CH2]C#N | 330.7 |

**CCC=CC(=O)CN**

| bond | radicals formed | bond dissociation enthalpy (kJ/mol) |
| --- | --- | --- |
| C-H | CCC=[C]C(=O)CN + hydrogen atom, [H] | 458.4 |
| C-H | CC[C]=CC(=O)CN + hydrogen atom, [H] | 448.1 |
| C-H | [CH2]CC=CC(=O)CN + hydrogen atom, [H] | 427.2 |
| C-C | ethyl radical, [CH2]C + [CH]=CC(=O)CN | 421.8 |
| N-H | CCC=CC(=O)C[NH] + hydrogen atom, [H] | 419.5 |
| C-C | [CH]=CCC + NC[C]=O | 405.7 |
| C-H | C[CH]C=CC(=O)CN + hydrogen atom, [H] | 343.3 |
| C-N | [CH2]C(=O)C=CCC + amino radical, [NH2] | 337.1 |
| C-C | CCC=C[C]=O + [CH2]N | 320.3 |
| C-H | CCC=CC(=O)[CH]N + hydrogen atom, [H] | 314.8 |
| C-C | methyl radical, [CH3] + [CH2]C=CC(=O)CN | 303.9 |